A distorted molecule: calculated positions (Å) and forces (eV/Å, ±0.009); atoms in the order of the SMILES, hydrogens last

# C=C[C@@H](O/C=C\[C@H]1CO1)SC

Energy above the relaxed shape: 1.00 eV

23
positions, forces
C 2.10 -1.82 -0.86 0.33 -0.50 -0.29
C 2.62 -0.74 -0.27 -0.15 -2.09 0.06
C 1.75 0.31 0.19 3.23 7.10 -1.77
O 0.53 0.36 -0.38 -2.11 -1.43 -0.44
C -0.22 1.50 -0.32 0.26 0.02 0.27
C -1.51 1.51 -0.66 0.07 -0.10 -0.03
C -2.25 0.32 -1.12 -0.03 -0.03 0.01
C -3.69 0.19 -0.89 0.00 0.00 -0.01
O -3.19 0.54 -2.18 0.00 0.01 0.01
S 1.91 0.78 1.90 -0.47 -0.81 0.14
C 1.08 -0.71 2.46 -0.02 0.04 0.77
H 1.06 -1.86 -1.12 -0.03 -0.04 0.10
H 2.73 -2.67 -1.09 -0.01 0.05 -0.22
H 3.67 -0.70 -0.01 -0.17 0.21 0.07
H 2.32 1.37 -0.32 -0.95 -2.34 1.30
H 0.29 2.39 0.02 0.10 -0.01 0.00
H -2.04 2.44 -0.62 0.02 0.01 -0.03
H -1.67 -0.59 -1.23 0.01 0.01 0.00
H -4.21 0.99 -0.37 0.00 0.00 0.00
H -4.13 -0.79 -0.82 0.01 0.01 0.00
H 0.10 -0.79 2.01 -0.01 0.03 0.01
H 0.98 -0.62 3.54 -0.10 -0.17 0.03
H 1.67 -1.60 2.23 0.02 0.02 0.00